## Conformers of CNc1cc(C)c2ccc(C)c(N)c2c1, calculated (isolated molecules, atoms numbered as in the SMILES, hydrogens last, from a machine-learned potential, ±0.1 kcal/mol)

| conformer | shape | energy above the lowest (kcal/mol) |
| --- | --- | --- |
| 1 | C1-N2-C3-C4 167°; C10-C12-N13-H29 21° | 0.00 |
| 2 | C1-N2-C3-C4 167°; C10-C12-N13-H29 -21° | 0.08 |
| 3 | C1-N2-C3-C4 -24°; C10-C12-N13-H29 -19° | 1.46 |